Computed positions (Å) and forces (meV/Å, ±9), distorted molecules. Atoms in the order of the SMILES, hydrogens last

C#CCc1cccnc1SC

Energy above the relaxed shape: 297 meV

Positions:
C1 -4.106 0.624 -0.289
C2 -2.925 0.745 -0.512
C3 -1.502 0.952 -0.726
C4 -0.617 0.033 0.028
C5 -1.094 -0.891 0.990
C6 -0.210 -1.704 1.651
C7 1.196 -1.568 1.391
N8 1.688 -0.674 0.519
C9 0.809 0.076 -0.162
S10 1.418 1.211 -1.317
C11 3.211 0.913 -1.170
H12 -5.130 0.495 -0.067
H13 -1.304 0.771 -1.826
H14 -1.217 1.965 -0.568
H15 -2.146 -1.010 1.125
H16 -0.502 -2.389 2.375
H17 1.914 -2.169 1.916
H18 3.437 -0.069 -1.427
H19 3.524 1.140 -0.174
H20 3.639 1.624 -1.835

Forces:
C1 588 -26 -66
C2 -508 232 350
C3 -101 -1062 -2010
C4 1196 -1134 1321
C5 544 794 -1407
C6 2829 773 -825
C7 -1846 665 -197
N8 -538 -389 35
C9 -1176 -342 778
S10 655 272 -370
C11 -1346 1318 419
H12 -246 -19 -23
H13 -153 252 893
H14 110 947 280
H15 -507 151 173
H16 -635 -1118 1037
H17 164 -165 125
H18 399 -1554 -432
H19 145 -21 573
H20 426 426 -655

Nc1ccc(/C=C\C=C\C(F)(F)F)cc1

Energy above the relaxed shape: 285 meV

Positions:
N1 -3.876 0.583 2.101
C2 -2.578 0.748 1.626
C3 -2.077 2.025 1.353
C4 -0.737 2.268 0.924
C5 0.089 1.094 0.764
C6 1.463 1.323 0.309
C7 2.199 0.552 -0.516
C8 1.729 -0.628 -1.214
C9 2.538 -1.420 -1.927
C10 2.049 -2.605 -2.681
F11 2.680 -3.725 -2.294
F12 2.278 -2.477 -3.998
F13 0.739 -2.817 -2.528
C14 -0.414 -0.175 1.069
C15 -1.723 -0.348 1.491
H16 -4.273 -0.326 1.936
H17 -4.513 1.320 1.846
H18 -2.717 2.889 1.473
H19 -0.396 3.184 0.734
H20 1.926 2.235 0.671
H21 3.218 0.856 -0.719
H22 0.673 -0.857 -1.179
H23 3.603 -1.244 -2.002
H24 0.234 -1.038 1.007
H25 -2.085 -1.338 1.736

Forces:
N1 -39 72 21
C2 330 87 -105
C3 1278 996 -498
C4 -2427 -6336 1332
C5 -214 1590 -64
C6 67 -150 -11
C7 4 15 -1
C8 31 -22 -4
C9 -18 -8 -8
C10 32 26 -5
F11 -7 5 -4
F12 -1 -10 20
F13 -14 -4 -1
C14 -149 315 16
C15 -26 47 2
H16 6 -12 -15
H17 9 -16 5
H18 -175 -40 56
H19 1266 3440 -706
H20 5 -9 -3
H21 23 1 -15
H22 -16 3 -3
H23 2 -1 -2
H24 31 37 -10
H25 -1 -28 5

CO/C(CN(C)C)=N\CCl

Energy above the relaxed shape: 1579 meV

Positions:
C1 1.808 0.339 -1.349
O2 0.531 0.740 -1.635
C3 -0.231 0.888 -0.532
C4 0.257 0.563 0.904
N5 0.230 -0.868 0.936
C6 -1.079 -1.486 0.912
C7 0.897 -1.255 2.303
N8 -1.368 1.466 -0.688
C9 -1.792 1.792 -2.040
Cl10 -2.388 0.293 -2.952
H11 2.006 -0.571 -0.771
H12 2.305 0.041 -2.376
H13 2.492 1.049 -0.891
H14 -0.497 0.950 1.566
H15 1.214 1.015 1.033
H16 -0.968 -2.651 0.962
H17 -1.435 -1.284 -0.150
H18 -1.681 -1.156 1.658
H19 1.020 -2.342 2.384
H20 1.926 -0.895 2.319
H21 0.414 -0.903 3.100
H22 -2.646 2.401 -2.030
H23 -0.945 2.231 -2.666

Forces:
C1 4401 -2143 -2783
O2 -357 -562 1268
C3 -1389 2423 -24
C4 -2108 -378 -2791
N5 2966 -2069 3596
C6 1915 -2500 -4333
C7 2058 -1713 -4882
N8 -335 -499 -18
C9 2212 -936 -548
Cl10 399 574 408
H11 -1221 14 118
H12 -974 887 1794
H13 -445 829 -104
H14 -215 807 402
H15 749 -127 457
H16 -37 2200 97
H17 -416 -215 1566
H18 -2245 1055 2089
H19 -480 218 -210
H20 -78 360 -166
H21 -2292 1557 3149
H22 -873 828 171
H23 -1236 -608 743

C=C[C@H](OC/C=C/OC(F)(F)F)C1CCC1

Energy above the relaxed shape: 537 meV

Positions:
C1 -1.503 -2.003 -0.572
C2 -1.533 -1.012 0.286
C3 -0.680 0.239 0.171
O4 0.100 0.439 1.287
C5 1.135 -0.598 1.425
C6 2.181 -0.579 0.359
C7 2.316 -1.666 -0.354
O8 3.331 -1.593 -1.370
C9 3.328 -2.651 -2.249
F10 2.144 -2.719 -2.893
F11 4.262 -2.492 -3.083
F12 3.464 -3.832 -1.643
C13 -1.560 1.474 0.055
C14 -0.870 2.859 0.081
C15 -2.086 3.386 0.886
C16 -2.435 1.929 1.258
H17 -2.101 -2.860 -0.479
H18 -0.870 -1.951 -1.472
H19 -2.143 -1.050 1.182
H20 -0.059 0.168 -0.728
H21 0.675 -1.571 1.514
H22 1.620 -0.357 2.407
H23 2.763 0.334 0.190
H24 1.786 -2.579 -0.299
H25 -2.205 1.351 -0.833
H26 0.005 2.844 0.665
H27 -0.736 3.338 -0.892
H28 -1.915 4.087 1.642
H29 -2.915 3.779 0.208
H30 -1.958 1.594 2.165
H31 -3.490 1.551 1.260

Forces:
C1 904 129 -1491
C2 488 1140 868
C3 -1422 26 -942
O4 2050 -1176 1055
C5 126 1668 1552
C6 -1032 826 854
C7 2179 663 -2120
O8 -660 -1351 218
C9 -2264 497 1927
F10 174 62 -70
F11 1775 334 -1606
F12 167 -53 262
C13 -372 -43 -424
C14 -1840 222 -1073
C15 -1575 -739 -1893
C16 -434 -905 -314
H17 -727 -974 183
H18 -252 -4 492
H19 -112 -70 -13
H20 14 -52 -126
H21 -182 -296 -107
H22 -530 -190 -771
H23 -199 -543 -18
H24 -464 -622 155
H25 338 181 225
H26 1109 11 598
H27 339 -91 194
H28 242 953 1224
H29 1223 -351 708
H30 144 100 449
H31 790 650 2

C#CCC(=C)/C=C\SC

Energy above the relaxed shape: 6727 meV

Positions:
C1 0.335 -2.544 -3.152
C2 0.033 -1.829 -2.104
C3 0.059 -0.940 -1.127
C4 0.903 0.232 -1.006
C5 1.774 0.505 -1.740
C6 0.772 1.030 0.288
C7 0.049 0.973 1.379
S8 -1.413 -0.009 1.621
C9 -1.791 0.575 2.935
H10 0.475 -3.128 -3.938
H11 -1.002 -0.502 -1.141
H12 0.131 -1.483 -0.126
H13 2.536 1.072 -1.610
H14 2.048 -0.400 -2.522
H15 1.586 2.012 0.307
H16 -0.107 1.898 1.985
H17 -2.256 1.790 2.863
H18 -2.715 0.300 3.446
H19 -1.058 0.837 3.895

Forces:
C1 -2168 5984 8526
C2 3109 -7428 -10682
C3 -4080 2442 6162
C4 -8794 -1457 10451
C5 7937 -4033 -11829
C6 3657 2940 -2171
C7 -2663 936 431
S8 4004 -5474 -10329
C9 -4230 10051 14045
H10 355 -2243 -2876
H11 853 -510 557
H12 -281 571 -970
H13 4257 4305 798
H14 -860 2618 1221
H15 -2331 -2888 -206
H16 969 -966 -118
H17 1296 -2352 -126
H18 162 -1137 -367
H19 -1191 -1361 -2516

CC(=O)c1cccc(/C=C\CN)c1

Energy above the relaxed shape: 1824 meV

Positions:
C1 -0.843 -2.030 -2.052
C2 -1.601 -1.764 -0.909
O3 -2.694 -2.715 -0.732
C4 -1.575 -0.813 0.101
C5 -2.494 -0.658 1.141
C6 -2.334 0.373 2.054
C7 -1.253 1.241 1.942
C8 -0.308 1.084 0.924
C9 0.828 2.013 0.849
C10 2.075 1.736 0.439
C11 2.597 0.399 0.009
N12 2.469 0.222 -1.448
C13 -0.494 0.059 -0.009
H14 0.188 -2.125 -1.713
H15 -0.895 -1.129 -2.663
H16 -1.121 -2.895 -2.645
H17 -3.324 -1.347 1.205
H18 -3.052 0.507 2.851
H19 -1.131 2.046 2.655
H20 0.627 3.021 1.194
H21 2.791 2.550 0.442
H22 2.029 -0.395 0.495
H23 3.634 0.314 0.348
H24 3.046 -0.552 -1.754
H25 2.815 1.045 -1.924
H26 0.205 -0.029 -0.830

Forces:
C1 2399 795 -1800
C2 -9652 -7873 2036
O3 5070 4351 -881
C4 1689 2162 528
C5 -405 -249 140
C6 9 -172 -184
C7 120 71 -41
C8 123 108 16
C9 49 11 -4
C10 -45 5 25
C11 16 -2 -18
N12 -14 9 16
C13 219 737 602
H14 388 4 -423
H15 360 11 -394
H16 -356 48 452
H17 35 20 -32
H18 3 -32 -20
H19 -2 -7 -9
H20 -4 10 0
H21 1 4 -2
H22 7 1 5
H23 -12 -3 -2
H24 4 -5 -4
H25 -1 -8 2
H26 -2 1 -8

CC(=S)CO

Energy above the relaxed shape: 778 meV

Positions:
C1 1.275 0.432 0.444
C2 -0.148 0.719 0.085
S3 -0.737 2.214 -0.135
C4 -1.046 -0.493 -0.029
O5 -0.459 -1.572 -0.638
H6 1.306 -0.068 1.414
H7 1.860 1.344 0.486
H8 1.706 -0.263 -0.276
H9 -2.025 -0.189 -0.398
H10 -1.168 -0.919 0.970
H11 -0.549 -1.259 -1.741

Forces:
C1 10 14 -10
C2 1 34 -48
S3 -17 -3 -8
C4 -370 636 2041
O5 -47 695 -6855
H6 0 -19 2
H7 -9 -2 -4
H8 3 9 11
H9 19 -144 -216
H10 -357 670 518
H11 771 -1889 4569

N#C[C@H]1C=CCC[C@H]1C(F)F

Energy above the relaxed shape: 308 meV

Positions:
N1 -1.290 -2.339 -1.695
C2 -0.470 -1.796 -1.060
C3 0.555 -1.081 -0.241
C4 1.446 -0.322 -1.161
C5 1.372 1.019 -1.267
C6 0.386 1.822 -0.495
C7 -0.689 1.003 0.113
C8 -0.076 -0.186 0.820
C9 -1.135 -0.946 1.636
F10 -1.556 -0.202 2.633
F11 -0.563 -2.046 2.170
H12 1.161 -1.873 0.275
H13 2.163 -0.867 -1.763
H14 2.078 1.569 -1.890
H15 -0.054 2.603 -1.192
H16 0.904 2.438 0.286
H17 -1.293 1.592 0.891
H18 -1.414 0.730 -0.623
H19 0.657 0.086 1.556
H20 -1.977 -1.284 1.038

Forces:
N1 1052 714 786
C2 -743 -493 -279
C3 291 -1626 373
C4 459 1274 -551
C5 425 -626 158
C6 314 2519 -662
C7 -1156 1056 2481
C8 -1564 -928 -351
C9 888 -407 -1749
F10 -609 1024 1216
F11 308 -582 303
H12 -544 528 -477
H13 -93 -79 110
H14 -196 -284 51
H15 401 -842 726
H16 -228 -543 -538
H17 941 -542 -1095
H18 -347 -627 -543
H19 619 411 134
H20 -217 57 -91